## Computed electron affinities of radicals (gas phase, 298.15 K, machine-learned potential, ±1.8 kJ/mol)

| radical | anion | electron affinity (kJ/mol) |
| --- | --- | --- |
| [NH]NC1CCSC1 | [NH-]NC1CCSC1 | 29 |
| N[N]C1CCSC1 | N[N-]C1CCSC1 | 43 |